Bond lengths and angles of c1ncc(C[C@@H]2O[C@@H]3OC[C@H]4CCCC[C@@]43S2)nn1 (calculated, isolated molecules, atoms numbered as in the SMILES, hydrogens last)

bond     length (Å)
C1:N2    1.340
N2:C3    1.320
C3:C4    1.401
C4-C5    1.499
C5-C6    1.513
C6-O7    1.432
O7-C8    1.397
C8-O9    1.394
O9-C10   1.459
C10-C11  1.537
C11-C12  1.512
C12-C13  1.545
C13-C14  1.546
C14-C15  1.548
C15-C16  1.527
C16-S17  1.837
C4:N18   1.328
N18:N19  1.334
N19:C1   1.326
S17-C6   1.904
C16-C8   1.523
C16-C11  1.540

angle      value (degrees)
N2-C1-N19  127.0
C1-N2-C3   114.4
N2-C3-C4   121.1
C3-C4-C5   122.5
C3-C4-N18  120.7
C5-C4-N18  116.7
C4-C5-C6   110.5
C5-C6-O7   109.3
C5-C6-S17  112.4
O7-C6-S17  109.4
C6-O7-C8   101.0
O7-C8-O9   121.6
O7-C8-C16  107.6
O9-C8-C16  107.9